# Calculated deprotonation enthalpies of CC(=O)OC(C)P(C)C (isolated molecules, 298.15 K, from a machine-learned potential, ±0.5 kcal/mol)

{"ion_formed": "[CH2-]C(=O)OC(C)P(C)C", "atom": "C", "deprotonation_enthalpy_kcal_per_mol": 366.5}